Bonds broken and formed, computed (isolated molecules, 298.15 K, bond dissociation enthalpies in kcal/mol, machine-learned potential, ±0.6 kcal/mol)

CCCOC(=O)c1cccc(F)c1 + O (water) -> O=C(OCCCO)c1cccc(F)c1 + [H][H] (hydrogen); broken C-H in CCCOC(=O)c1cccc(F)c1 101.8, O-H in O (water) 118.6; formed C-O in O=C(OCCCO)c1cccc(F)c1 97.2, H-H in [H][H] (hydrogen) 104.1; ΔH 220.4 - 201.3 = 19.1 kcal/mol

CCCOC(=O)c1cccc(N)c1 + OO (hydrogen peroxide) -> CO (methanol) + Nc1cccc(C(=O)OCCO)c1; broken C-C in CCCOC(=O)c1cccc(N)c1 90.9, O-O in OO (hydrogen peroxide) 50.1; formed C-O in CO (methanol) 91.8, C-O in Nc1cccc(C(=O)OCCO)c1 96.0; ΔH 141.0 - 187.8 = -46.8 kcal/mol